**Bonds broken and formed, computed (isolated molecules, 298.15 K, bond dissociation enthalpies in kJ/mol, from a machine-learned potential, ±2 kJ/mol)**

CC(=O)n1cccc1 + F → CF + O=Cn1cccc1; broken C-C in CC(=O)n1cccc1 377, F-H in F 570; formed C-F in CF 461, C-H in O=Cn1cccc1 401; ΔH 947 - 862 = 85 kJ/mol

CS(=O)CN=CBr + ClCl → CS(=O)C(Cl)N=CBr + Cl; broken C-H in CS(=O)CN=CBr 370, Cl-Cl in ClCl 242; formed C-Cl in CS(=O)C(Cl)N=CBr 292, H-Cl in Cl 431; ΔH 612 - 723 = -111 kJ/mol